Calculated torsional energies of C=Cc1ccccc1 (gas phase, the rest relaxed at each angle, atoms numbered as in the SMILES, hydrogens last, ±0.004 eV)

| C1-C2-C3-C4 angle (degrees) | relative energy (eV) |
| --- | --- |
| 0 | 0.000 |
| 30 | 0.012 |
| 60 | 0.089 |
| 90 | 0.154 |
| 120 | 0.088 |
| 150 | 0.012 |
| 180 | 0.000 |
| 210 | 0.012 |
| 240 | 0.088 |
| 270 | 0.154 |
| 300 | 0.089 |
| 330 | 0.012 |